# Calculated conformers of ON1CC[C@H](C(F)(F)F)C1 (isolated molecules, atoms numbered as in the SMILES, hydrogens last, from a machine-learned potential, ±0.1 kcal/mol)

conformer: shape | ΔE (kcal/mol)
1: H11-O1-N2-C3 128°; C4-C5-C6-F7 -55° | 0.00
2: H11-O1-N2-C3 -124°; C4-C5-C6-F7 -55° | 0.88
3: H11-O1-N2-C3 124°; C4-C5-C6-F7 58° | 1.25
4: H11-O1-N2-C3 -126°; C4-C5-C6-F7 61° | 1.58
5: H11-O1-N2-C3 57°; C4-C5-C6-F7 65° | 3.55